Bond strengths (calculated, gas phase, 298.15 K, some bonds left out, ±0.5 kcal/mol)

O=[N+]([O-])OCCCCl

| bond | radicals formed | bond dissociation enthalpy (kcal/mol) |
| --- | --- | --- |
| C-O | [O][N+](=O)[O-] + [CH2]CCCl | 83.4 |
| C-C | [CH2]O[N+](=O)[O-] + [CH2]CCl | 90.0 |
| C-C | [CH2]CO[N+](=O)[O-] + [CH2]Cl | 89.4 |
| C-Cl | [CH2]CCO[N+](=O)[O-] + chlorine atom ([Cl]) | 85.1 |
| C-H | O=[N+]([O-])OC[CH]CCl + hydrogen atom ([H]) | 99.7 |
| C-H | O=[N+]([O-])OCC[CH]Cl + hydrogen atom ([H]) | 98.1 |
| N-O | O=[N+][O-] + [O]CCCCl | 41.0 |

COCC1=NCCO1

| bond | radicals formed | bond dissociation enthalpy (kcal/mol) |
| --- | --- | --- |
| C-O | methyl radical ([CH3]) + [O]CC1=NCCO1 | 84.3 |
| C-O | methoxy radical (C[O]) + [CH2]C1=NCCO1 | 74.9 |
| C-C | [CH2]OC + [C]1=NCCO1 | 102.2 |
| C-H | [CH2]OCC1=NCCO1 + hydrogen atom ([H]) | 96.5 |
| C-H | CO[CH]C1=NCCO1 + hydrogen atom ([H]) | 86.4 |
| C-H | COCC1=N[CH]CO1 + hydrogen atom ([H]) | 87.0 |
| C-H | COCC1=NC[CH]O1 + hydrogen atom ([H]) | 95.2 |

NC1CSC(N)C1

| bond | radicals formed | bond dissociation enthalpy (kcal/mol) |
| --- | --- | --- |
| C-N | amino radical ([NH2]) + NC1C[CH]CS1 | 85.2 |
| C-N | NC1C[CH]SC1 + amino radical ([NH2]) | 79.3 |
| N-H | [NH]C1CSC(N)C1 + hydrogen atom ([H]) | 101.0 |
| C-H | N[C]1CSC(N)C1 + hydrogen atom ([H]) | 90.9 |
| C-H | NC1[CH]SC(N)C1 + hydrogen atom ([H]) | 90.0 |
| C-H | N[C]1CC(N)CS1 + hydrogen atom ([H]) | 90.1 |
| N-H | [NH]C1CC(N)CS1 + hydrogen atom ([H]) | 99.2 |
| C-H | NC1[CH]C(N)SC1 + hydrogen atom ([H]) | 99.8 |

O=C(NC(Br)c1ccccc1)c1ccccc1

| bond | radicals formed | bond dissociation enthalpy (kcal/mol) |
| --- | --- | --- |
| C-N | O=[C]c1ccccc1 + [NH]C(Br)c1ccccc1 | 94.8 |
| C-N | [NH]C(=O)c1ccccc1 + Br[CH]c1ccccc1 | 82.9 |
| C-Br | O=C(N[CH]c1ccccc1)c1ccccc1 + bromine atom ([Br]) | 53.1 |
| C-C | O=C(N[CH]Br)c1ccccc1 + phenyl radical ([c]1ccccc1) | 98.4 |
| C-C | O=[C]NC(Br)c1ccccc1 + phenyl radical ([c]1ccccc1) | 102.6 |
| N-H | O=C([N]C(Br)c1ccccc1)c1ccccc1 + hydrogen atom ([H]) | 105.2 |
| C-H | O=C(N[C](Br)c1ccccc1)c1ccccc1 + hydrogen atom ([H]) | 88.7 |
| C-H | O=C(NC(Br)c1[c]cccc1)c1ccccc1 + hydrogen atom ([H]) | 112.4 |
| C-H | O=C(NC(Br)c1c[c]ccc1)c1ccccc1 + hydrogen atom ([H]) | 113.0 |
| C-H | O=C(NC(Br)c1cc[c]cc1)c1ccccc1 + hydrogen atom ([H]) | 113.1 |
| C-H | O=C(NC(Br)c1ccccc1)c1[c]cccc1 + hydrogen atom ([H]) | 110.8 |
| C-H | O=C(NC(Br)c1ccccc1)c1c[c]ccc1 + hydrogen atom ([H]) | 112.9 |
| C-H | O=C(NC(Br)c1ccccc1)c1cc[c]cc1 + hydrogen atom ([H]) | 112.9 |

CS(=O)(=O)N1CCC(Br)C1

| bond | radicals formed | bond dissociation enthalpy (kcal/mol) |
| --- | --- | --- |
| C-S | methyl radical ([CH3]) + O=[S](=O)N1CCC(Br)C1 | 73.9 |
| N-S | C[S](=O)=O + BrC1CC[N]C1 | 69.8 |
| C-Br | CS(=O)(=O)N1C[CH]CC1 + bromine atom ([Br]) | 70.2 |
| C-H | [CH2]S(=O)(=O)N1CCC(Br)C1 + hydrogen atom ([H]) | 103.4 |
| C-H | CS(=O)(=O)N1[CH]CC(Br)C1 + hydrogen atom ([H]) | 93.5 |
| C-H | CS(=O)(=O)N1C[CH]C(Br)C1 + hydrogen atom ([H]) | 96.8 |
| C-H | CS(=O)(=O)N1CC[C](Br)C1 + hydrogen atom ([H]) | 98.9 |
| C-H | CS(=O)(=O)N1[CH]C(Br)CC1 + hydrogen atom ([H]) | 87.5 |